Geometry (calculated, gas phase, Å, at the energy minimum)

CC(=O)N[C@H]1CCC[C@@H](CO)O1, C8H15NO3:

27
CC(=O)N[C@H]1CCC[C@@H](CO)O1
H -1.6253 -0.6496 -1.3233
C 2.2990 -0.3718 0.3824
H -3.4087 -1.9893 -1.5718
C 2.1890 1.1220 0.0949
H 2.3244 1.3071 -0.9737
H 3.2452 -0.7674 0.0152
H 2.2829 -0.5344 1.4633
H 1.1811 -1.0429 -1.3438
H 2.9588 1.6797 0.6307
C 1.1271 -1.1095 -0.2545
H 1.3109 3.7096 0.6309
H -2.9688 -3.6309 -1.0617
N -1.3302 -1.0562 -0.4543
H 1.1159 -2.1631 0.0242
C -3.1702 -2.6189 -0.7176
H -0.3086 -0.6117 1.2691
O -0.6973 3.5166 0.5322
H 0.7135 3.1842 -0.9524
H -4.0253 -2.6594 -0.0478
C 0.8205 1.6327 0.5060
C -1.9768 -2.1319 0.0648
H 0.6880 1.5191 1.5900
O -0.2147 0.8936 -0.1467
C -0.1816 -0.4807 0.1897
O -1.6110 -2.6719 1.0945
H -1.3196 2.8494 0.2304
C 0.5817 3.0754 0.1294

Rotational constants (GHz): 1.489, 0.531, 0.424

C=CO[C@H](/C=C/Cl)c1ccc([N+](=O)[O-])cc1, C11H10ClNO3:

26
C=CO[C@H](/C=C/Cl)c1ccc([N+](=O)[O-])cc1
H 0.9341 -2.0497 -0.7371
C 2.3637 0.7558 0.7455
C -0.6354 0.9366 -0.3983
C -0.5309 -1.2786 -2.0948
O -2.1570 -1.2519 -4.2546
C 0.2239 -0.1225 -0.1128
C 0.2717 -1.2237 -0.9623
H -0.7931 0.3885 3.7089
H -2.1242 1.7015 -1.7619
C 2.7342 1.8438 1.4089
O -2.9628 0.6957 -3.7546
H 2.9360 0.4104 -0.1056
H 1.4489 -1.0626 1.3653
H -0.6676 1.7890 0.2653
C -0.8719 -1.3874 2.5655
Cl 4.1326 2.7510 0.9682
H -0.5140 -2.1224 -2.7661
H -0.5453 -1.9590 1.7121
O 0.5141 0.5651 2.2015
C -1.4486 0.8964 -1.5206
C 1.1422 -0.0467 1.0912
C -1.3780 -0.2133 -2.3502
C -0.4253 -0.1677 2.8594
H 2.2006 2.2348 2.2589
N -2.2319 -0.2603 -3.5443
H -1.6158 -1.8228 3.2126

Rotational constants (GHz): 0.715, 0.229, 0.194